Reaction enthalpies from bond strengths, calculated (gas phase, 298.15 K, bond dissociation enthalpies in kJ/mol, ±2 kJ/mol):

C=Cc1cccc(C(C)C)c1 + BrBr -> Br + C=Cc1cccc(C(C)CBr)c1
Broken: H-C in C=Cc1cccc(C(C)C)c1 424.7, Br-Br in BrBr 192.5
Formed: H-Br in Br 364.7, C-Br in C=Cc1cccc(C(C)CBr)c1 299.2
ΔH = 617.2 - 663.9 = -46.7 kJ/mol